## Calculated reaction thermochemistry (gas phase, 298.15 K, ±0.03 eV)

reaction: type | reaction enthalpy (eV) | ΔG (eV)
- 2-carboxythiophene, O=C(O)c1cccs1 + methanol, CO = 2-methoxycarbonylthiophene, COC(=O)c1cccs1 + water, O: esterification with methanol | -0.224 | -0.177
- 2-carboxythiophene, O=C(O)c1cccs1 + chlorine, ClCl = O=C(O)c1cc(Cl)cs1 + hydrogen chloride, Cl: chlorination of the aromatic ring | -1.168 | -1.152
- COc1nonc1F + chlorine, ClCl = Fc1nonc1OCCl + hydrogen chloride, Cl: chlorination of a saturated carbon | -1.169 | -1.144